Calculated heats of reaction (gas phase, 298.15 K, from a machine-learned potential, ±0.6 kcal/mol)

reaction: ΔH (kcal/mol) | Gibbs energy of reaction (kcal/mol)
C#CC1=CCCC1C(N)=O + chlorine (ClCl) -> C#CC1=CC(Cl)CC1C(N)=O + hydrogen chloride (Cl): -29.9 | -29.5
C#CC1=CCCC1C(N)=O + hydrogen bromide (Br) -> C#CC1(Br)CCCC1C(N)=O: -9.8 | 1.2
C#CC1=CCCC1C(N)=O + chlorine (ClCl) -> C#CC1=CCC(Cl)C1C(N)=O + hydrogen chloride (Cl): -30.2 | -29.6
C#CC1=CCCC1C(N)=O + hydrogen bromide (Br) -> C#CC1C(Br)CCC1C(N)=O: -11.9 | -0.8
C#CC1=CCCC1C(N)=O + water (O) -> C#CC1C(O)CCC1C(N)=O: -7.4 | 4.5
C#CC1=CCCC1C(N)=O + methane (C) -> acetylene (C#C) + CC1=CCCC1C(N)=O: 8.9 | 8.4
C#CC1=CCCC1C(N)=O + hydrogen chloride (Cl) -> C#CC1(Cl)CCCC1C(N)=O: -7.5 | 3.4
C#CC1=CCCC1C(N)=O + bromine (BrBr) -> C#CC1(Br)C(Br)CCC1C(N)=O: -21.0 | -9.2